Relaxed molecules, computed positions (pm). Atoms in no particular order

atom x y z
C1 71.6 -77.4 -47.0
H2 -156.8 268.1 -140.4
C3 -145.3 306.1 -38.8
C4 -19.8 -182.0 -58.7
H5 -119.4 411.4 -44.5
H6 175.9 77.1 -152.6
N7 -67.9 123.9 101.8
C8 -76.1 -214.1 -181.6
C9 -31.2 -49.1 266.6
C10 129.5 -36.6 86.4
H11 -239.9 293.7 13.7
C12 33.1 50.0 171.2
H13 -146.5 -295.5 -190.8
Cl14 -110.3 -179.6 -447.0
H15 94.0 117.9 231.7
O16 238.1 -242.2 165.6
H17 77.5 19.8 -372.9
C18 50.6 -36.0 -284.5
C19 -40.5 -140.3 -293.6
H20 40.6 -233.6 338.1
H21 -163.7 108.3 128.2
C22 -32.4 231.7 26.9
N23 53.7 -157.5 273.3
O24 84.9 261.1 11.1
H25 223.8 14.8 70.3
O26 -135.6 -36.0 325.1
H27 -47.4 -240.9 27.9
C28 106.2 -5.1 -161.0
C29 153.2 -157.9 175.8

Bonds of each atom but hydrogen, with their lengths:
C1: C4 139.4, C10 151.0, C28 139.4
C3: H2 109.1, H5 108.6, H11 108.9, C22 150.3
C4: C1 139.4, C8 138.9, H27 108.3
N7: C12 143.1, H21 100.6, C22 136.0
C8: C4 138.9, H13 108.0, C19 138.8
C9: C12 151.8, N23 137.9, O26 120.4
C10: C1 151.0, C12 154.9, H25 108.6, C29 152.5
C12: N7 143.1, C9 151.8, C10 154.9, H15 109.5
Cl14: C19 173.1
O16: C29 120.1
C18: H17 107.9, C19 138.8, C28 138.9
C19: C8 138.8, Cl14 173.1, C18 138.8
C22: C3 150.3, N7 136.0, O24 122.0
N23: C9 137.9, H20 100.8, C29 139.3
O24: C22 122.0
O26: C9 120.4
C28: C1 139.4, H6 108.1, C18 138.9
C29: C10 152.5, O16 120.1, N23 139.3

Double bonds: C9=O26, O16=C29, C22=O24
Aromatic bonds: C1:C4, C1:C28, C4:C8, C8:C19, C18:C19, C18:C28

SMILES: CC(=O)N[C@H]1C(=O)NC(=O)[C@H]1c1ccc(Cl)cc1

Atoms in the order of the SMILES: C3, C22, O24, N7, C12, C9, O26, N23, C29, O16, C10, C1, C4, C8, C19, Cl14, C18, C28

atom x y z
H1 131.1 -14.1 188.6
O2 -138.5 -71.4 271.6
O3 292.3 -30.6 -15.5
N4 -134.0 21.3 192.2
C5 -47.3 5.8 75.5
H6 174.4 -19.7 -245.7
C7 -114.4 7.7 -57.1
C8 171.9 -18.6 -27.7
H9 -73.8 2.9 -270.6
C10 -25.0 -0.3 -174.3
O11 -235.2 11.6 -67.5
C12 107.8 -12.6 -160.8
O13 -193.6 127.2 200.2
C14 84.3 -9.2 91.3

Bonds of each atom but hydrogen, with their lengths:
O2: N4 122.1
O3: C8 121.6
N4: O2 122.1, C5 146.2, O13 121.8
C5: N4 146.2, C7 148.6, C14 133.4
C7: C5 148.6, C10 147.6, O11 121.3
C8: O3 121.6, C12 147.9, C14 148.1
C10: C7 147.6, H9 108.0, C12 134.0
O11: C7 121.3
C12: H6 108.1, C8 147.9, C10 134.0
O13: N4 121.8
C14: H1 108.1, C5 133.4, C8 148.1

Double bonds: O3=C8, N4=O13, C5=C14, C7=O11, C10=C12

SMILES: O=C1C=CC(=O)C([N+](=O)[O-])=C1

Atoms in the order of the SMILES: O3, C8, C12, C10, C7, O11, C5, N4, O13, O2, C14

atom x y z
C1 25.5 -72.7 5.0
C2 95.2 -74.0 -128.1
C3 254.9 152.3 -63.1
H4 -363.0 87.3 246.7
C5 34.9 -179.5 -221.5
O6 83.2 48.6 -198.5
C7 48.8 -314.7 -168.1
H8 -300.8 157.0 95.9
H9 156.1 232.0 -232.0
H10 -347.9 -14.1 103.2
C11 -78.7 180.9 279.8
H12 -135.6 202.3 370.3
H13 37.4 -163.0 64.0
C14 -302.1 67.7 158.5
H15 -70.4 -155.8 -236.8
C16 -49.8 27.4 50.6
H17 26.8 176.0 306.2
H18 -93.7 262.1 208.4
H19 -60.7 117.4 -9.4
H20 201.2 -97.0 -113.8
H21 73.6 -523.1 -82.6
H22 316.0 240.4 -51.5
C23 62.5 -425.2 -122.2
P24 -132.8 18.8 211.6
H25 85.1 -172.4 -317.9
H26 266.3 72.6 8.6
C27 167.9 149.0 -163.8

Bonds of each atom but hydrogen, with their lengths:
C1: C2 150.3, H13 108.5, C16 133.3
C2: C1 150.3, C5 153.3, O6 141.9, H20 109.4
C3: H22 107.8, H26 107.8, C27 133.1
C5: C2 153.3, C7 146.0, H15 109.0, H25 108.9
O6: C2 141.9, C27 135.9
C7: C5 146.0, C23 120.4
C11: H12 109.0, H17 108.9, H18 109.2, P24 184.0
C14: H4 109.0, H8 109.1, H10 108.8, P24 184.0
C16: C1 133.3, H19 108.7, P24 181.3
C23: C7 120.4, H21 106.2
P24: C11 184.0, C14 184.0, C16 181.3
C27: C3 133.1, O6 135.9, H9 108.1

Double bonds: C1=C16, C3=C27
Triple bond: C7#C23

C2 [C@H]: H20, C1, O6 anticlockwise seen from C5
C1=C16 E: C2 and P24 on opposite sides

SMILES: C#CC[C@H](/C=C/P(C)C)OC=C

Atoms in the order of the SMILES: C23, C7, C5, C2, C1, C16, P24, C11, C14, O6, C27, C3

atom x y z
H1 -258.5 -97.8 39.0
C2 56.4 168.5 -87.6
N3 201.8 162.6 -94.3
C4 -150.6 -101.1 46.4
H5 233.3 67.3 -81.8
H6 15.4 113.6 -172.2
C7 -77.0 6.9 45.0
H8 22.8 164.0 133.1
C9 -2.2 113.6 40.4
F10 -129.1 -316.1 -42.4
H11 26.4 272.7 -98.9
H12 243.2 217.0 -19.7
F13 -132.5 -297.9 171.7
F14 41.9 -235.9 61.5
C15 -91.3 -237.6 59.4

Bonds of each atom but hydrogen, with their lengths:
C2: N3 145.7, H6 108.9, C9 151.1, H11 109.0
N3: C2 145.7, H5 101.1, H12 101.2
C4: H1 108.2, C7 130.7, C15 149.4
C7: C4 130.7, C9 130.4
C9: C2 151.1, C7 130.4, H8 108.4
F10: C15 134.0
F13: C15 134.0
F14: C15 133.2
C15: C4 149.4, F10 134.0, F13 134.0, F14 133.2

Double bonds: C4=C7, C7=C9

SMILES: NCC=C=CC(F)(F)F

Atoms in the order of the SMILES: N3, C2, C9, C7, C4, C15, F14, F13, F10